# Calculated bonds broken and formed (gas phase, 298.15 K, bond dissociation enthalpies in kcal/mol, from a machine-learned potential, ±0.6 kcal/mol)

CC(=O)OCC#CCC(N)=O + methane (C) -> CC#CCOC(C)=O + acetamide (CC(N)=O): ΔH 4.9 kcal/mol
  broken: C-C in CC(=O)OCC#CCC(N)=O 125.2, C-H in methane (C) 104.7
  formed: C-C in CC#CCOC(C)=O 126.5, C-H in acetamide (CC(N)=O) 98.5

CC(=O)OCC#CCC1CC1 + hydrogen peroxide (OO) -> OC#CCC1CC1 + CC(=O)OCO: ΔH -49.8 kcal/mol
  broken: C-C in CC(=O)OCC#CCC1CC1 121.4, O-O in hydrogen peroxide (OO) 50.1
  formed: C-O in OC#CCC1CC1 120.6, C-O in CC(=O)OCO 100.7